Enthalpies of isomers, calculated (isolated molecules, 298.15 K)

C12H7ClF3N (±0.7 kcal/mol):

isomer: ΔH relative to the lowest isomer listed (kcal/mol)
FC(F)(F)c1ccc(-c2ncccc2Cl)cc1: 0.0
FC(F)(F)c1cccnc1-c1ccc(Cl)cc1: 1.8
FC(F)(F)c1ncccc1-c1ccc(Cl)cc1: 3.3

C14H19P (±0.2 kcal/mol):

CP(C)[C@@H]1C[C@H]1/C=C/Cc1ccccc1: 0.0
CP(C)[C@@H]1C[C@H]1/C=C\Cc1ccccc1: 0.1
CP(C)[C@@H]1C[C@@H]1/C=C/Cc1ccccc1: 0.9
CP(C)[C@@H]1C[C@@H]1/C=C\Cc1ccccc1: 1.4

C14H15FN2 (±0.7 kcal/mol):

Nc1ccc([C@@H](N)Cc2ccc(F)cc2)cc1: 0.0
NC[C@@H](Cc1ccc(F)cc1)c1ccncc1: 8.2

C12H18N4O2 (±0.3 kcal/mol):

CCc1ncc(OC[C@@H](C#N)/C=N\OC(C)C)[nH]1: 0.0
CCc1ncc(OC[C@@H](C#N)/C=N/OC(C)C)[nH]1: 1.5

C14H20N4OS (±0.3 kcal/mol):

CS[C@@H]1CCN[C@H]2CCCC[C@@]21C(=O)c1ncncn1: 0.0
CS[C@@H]1CCN[C@@H]2CCCC[C@@]21C(=O)c1ncncn1: 0.2
CS[C@@H]1CCN[C@@H]2CCCC[C@]21C(=O)c1ncncn1: 0.5
CS[C@@H]1CCN[C@H]2CCCC[C@]21C(=O)c1ncncn1: 0.5

C14H13F3O (±0.3 kcal/mol):

C=C(C)/C=C/C(=O)Cc1ccc(C(F)(F)F)cc1: 0.0
C=C(C)/C=C\C(=O)Cc1ccc(C(F)(F)F)cc1: 5.7

C9H13F3 (±0.2 kcal/mol):

FC(F)(F)[C@@H]1C[C@H]2CCC[C@@H]1C2: 0.0
FC(F)(F)[C@@H]1C[C@@H]2CCC[C@H]1C2: 2.9

C8H13NO3 (±0.2 kcal/mol):

C=CO[C@@H](/C=C/CN)C(=O)OC: 0.0
C=CO[C@@H](/C=C\CN)C(=O)OC: 0.5